Electron affinities of radicals, computed (gas phase, 298.15 K, from a machine-learned potential, ±0.5 kcal/mol)

radical: anion, electron affinity (kcal/mol)
CON1CC[C](C(C)=O)CC1=O: CON1CC[C-](C(C)=O)CC1=O, 45.5
CON1CCC(C(C)=O)[CH]C1=O: CON1CCC(C(C)=O)[CH-]C1=O, 46.4
[CH2]C(=O)C1CCN(OC)C(=O)C1: [CH2-]C(=O)C1CCN(OC)C(=O)C1, 53.7